**Geometry (computed, isolated molecules, Å, at the energy minimum)**

**C/C(=C\N)CC#N, C5H8N2**

Rotational constants (GHz): 5.790, 1.412, 1.292

15
C/C(=C\N)CC#N C5H8N2
N -1.035 -0.674 2.078
H 1.160 1.759 -0.888
C 0.094 0.157 0.078
H 1.040 -1.662 0.767
H -0.646 -1.591 1.936
H -0.574 2.023 -0.755
N -0.099 0.348 -3.380
H 1.007 -1.468 -0.985
H -1.546 1.050 1.028
C 0.022 0.768 -2.310
H -1.983 -0.731 2.405
C -0.859 0.213 1.016
H 2.122 -0.523 -0.012
C 1.112 -0.935 -0.039
C 0.186 1.265 -0.938

**C/C(=C/N)CF, C4H8FN**

Rotational constants (GHz): 3.848, 3.440, 1.983

14
C/C(=C/N)CF C4H8FN
N -0.277 0.751 -1.962
F -2.194 -0.106 0.122
H -1.073 -1.580 -0.637
C 0.198 -0.093 0.253
H -0.077 1.549 -2.539
H 1.402 -1.175 1.675
C -1.047 -0.915 0.229
H -1.159 -1.501 1.139
H 1.413 1.246 -0.824
C 0.496 0.670 -0.808
H 1.964 0.460 1.338
H -1.267 0.648 -1.808
H 0.546 0.201 2.354
C 1.074 -0.155 1.467

**C/C(=C/N)[S@@](C)=O, C4H9NOS**

Rotational constants (GHz): 2.508, 2.176, 1.505

16
C/C(=C/N)[S@@](C)=O C4H9NOS
C 0.119 1.405 0.296
H 1.862 -1.226 1.029
N -1.110 1.893 -0.078
O -1.092 -0.066 -2.035
H 2.385 0.446 1.185
H 2.687 -0.443 -0.311
H -0.535 -2.254 0.706
C -1.178 -1.742 -0.008
H -1.773 -2.462 -0.564
H 0.684 2.044 0.966
H -1.495 1.459 -0.910
S -0.149 -0.861 -1.193
C 1.966 -0.281 0.491
H -1.816 -1.018 0.494
C 0.651 0.214 -0.033
H -1.206 2.891 -0.037

**C/C(=C/N)[Si](C)(C)C, C6H15NSi**

Rotational constants (GHz): 1.858, 1.375, 1.059

23
C/C(=C/N)[Si](C)(C)C C6H15NSi
H -2.065 -1.955 -0.852
C -0.216 1.935 0.859
H -0.475 0.910 -2.358
C 1.098 -2.050 -0.163
H 2.139 -1.775 -0.339
H -1.917 -1.585 0.867
H 1.723 1.379 2.405
H 1.025 -2.449 0.849
H -2.544 -0.377 -0.243
C 0.415 0.748 0.807
H -0.163 -0.746 -2.884
H 2.493 0.304 1.241
C -1.805 -1.173 -0.137
C 0.133 0.024 -2.170
N -1.236 2.385 0.018
H -1.852 3.058 0.443
H 1.170 0.294 -2.377
H 0.844 -2.852 -0.858
H 1.371 -0.348 2.415
C 1.559 0.510 1.766
H -1.757 1.665 -0.453
Si -0.043 -0.590 -0.411
H 0.103 2.689 1.573